Calculated reaction energies (gas phase, 298.15 K, machine-learned potential, ±0.03 eV)

reaction: type; reaction enthalpy (eV); Gibbs energy of reaction (eV); log10 K
N#Cc1ccc(C=NC(=O)CCN)cc1 + C (methane) = CC(=O)N=Cc1ccc(C#N)cc1 + CCN (ethylamine): exchange of groups with methane; 0.182; 0.055; -0.9
N#Cc1ccc(C=NC(=O)CCN)cc1 + C (methane) = CCC(=O)N=Cc1ccc(C#N)cc1 + CN (methylamine): exchange of groups with methane; 0.245; 0.132; -2.2
N#Cc1ccc(C=NC(=O)CCN)cc1 + O (water) = NCCC(=O)N=Cc1ccc(C(N)=O)cc1: addition of water to the C≡N bond; -0.765; -0.275; 4.7
N#Cc1ccc(C=NC(=O)CCN)cc1 + ClCl (chlorine) = N#Cc1ccc(C=NC(=O)CCN)cc1Cl + Cl (hydrogen chloride): chlorination of the aromatic ring; -1.164; -1.136; 19.2
N#Cc1ccc(C=NC(=O)CCN)cc1 + O[N+](=O)[O-] (nitric acid) = N#Cc1ccc(C=NC(=O)CCN)c([N+](=O)[O-])c1 + O (water): nitration of the aromatic ring with nitric acid; -0.907; -0.836; 14.1
N#Cc1ccc(C=NC(=O)CCN)cc1 + O[N+](=O)[O-] (nitric acid) = N#Cc1ccc(C=NC(=O)CCN)cc1[N+](=O)[O-] + O (water): nitration of the aromatic ring with nitric acid; -0.969; -0.900; 15.2
N#Cc1ccc(C=NC(=O)CCN)cc1 + [H][H] (hydrogen) = N#Cc1ccc(CNC(=O)CCN)cc1: hydrogenation of the C=N bond; -1.323; -0.940; 15.9
N#Cc1ccc(C=NC(=O)CCN)cc1 + ClCl (chlorine) = N#Cc1ccc(C=NC(=O)CCN)c(Cl)c1 + Cl (hydrogen chloride): chlorination of the aromatic ring; -1.155; -1.128; 19.1
N#Cc1ccc(CC(=O)N=CC(=O)O)cc1 + ClCl (chlorine) = N#Cc1ccc(C(Cl)C(=O)N=CC(=O)O)cc1 + Cl (hydrogen chloride): chlorination of a saturated carbon; -1.044; -1.044; 17.6
N#Cc1ccc(CC(=O)N=CC(=O)O)cc1 + [H][H] (hydrogen) = N#Cc1ccc(CC(=O)NCC(=O)O)cc1: hydrogenation of the C=N bond; -1.703; -1.347; 22.8
N#Cc1ccc(CC(=O)N=CC(=O)O)cc1 + CO (methanol) = COC(=O)C=NC(=O)Cc1ccc(C#N)cc1 + O (water): esterification with methanol; -0.265; -0.212; 3.6
N#Cc1ccc(CC(=O)N=CC(=O)O)cc1 + O[N+](=O)[O-] (nitric acid) = N#Cc1ccc(CC(=O)N=CC(=O)O)c([N+](=O)[O-])c1 + O (water): nitration of the aromatic ring with nitric acid; -1.171; -1.084; 18.3
N#Cc1ccc(CC(=O)N=CC(=O)O)cc1 + O[N+](=O)[O-] (nitric acid) = N#Cc1ccc(CC(=O)N=CC(=O)O)cc1[N+](=O)[O-] + O (water): nitration of the aromatic ring with nitric acid; -1.035; -0.959; 16.2
N#Cc1ccc(CC(=O)N=CC(=O)O)cc1 + C (methane) = CCc1ccc(C#N)cc1 + O=CN=CC(=O)O: exchange of groups with methane; 0.410; 0.259; -4.4
N#Cc1ccc(CC(=O)N=CC(=O)O)cc1 + ClCl (chlorine) = N#Cc1ccc(CC(=O)N=CC(=O)O)c(Cl)c1 + Cl (hydrogen chloride): chlorination of the aromatic ring; -1.245; -1.216; 20.5
N#Cc1ccc(CC(=O)N=CC(=O)O)cc1 + CN (methylamine) = CNC(=O)C=NC(=O)Cc1ccc(C#N)cc1 + O (water): condensation of the acid with methylamine; -0.489; -0.490; 8.3
NC(=O)CC(=O)N=CB(O)O + O (water) = N (ammonia) + O=C(O)CC(=O)N=CB(O)O: hydrolysis of the C(=O)-N bond; 0.091; 0.127; -2.2
NC(=O)CC(=O)N=CB(O)O + C (methane) = CCC(=O)N=CB(O)O + NC=O (formamide): exchange of groups with methane; 0.401; 0.303; -5.1
NC(=O)CC(=O)N=CB(O)O + [H][H] (hydrogen) = NC(=O)CC(=O)NCB(O)O: hydrogenation of the C=N bond; -1.704; -1.299; 22.0
NC(=O)CC(=O)N=CB(O)O + ClCl (chlorine) = NC(=O)C(Cl)C(=O)N=CB(O)O + Cl (hydrogen chloride): chlorination of a saturated carbon; -1.028; -0.959; 16.2
NC(=O)CC(=O)N=CB(O)O + C (methane) = CC(=O)N=CB(O)O + CC(N)=O (acetamide): exchange of groups with methane; 0.104; -0.069; 1.2
NC(=O)CC(=O)N=C[SiH3] + C (methane) = CCC(=O)N=C[SiH3] + NC=O (formamide): exchange of groups with methane; 0.332; 0.238; -4.0
NC(=O)CC(=O)N=C[SiH3] + C (methane) = CCC(N)=O + O=CN=C[SiH3]: exchange of groups with methane; 0.462; 0.319; -5.4
NC(=O)CC(=O)N=C[SiH3] + [H][H] (hydrogen) = NC(=O)CC(=O)NC[SiH3]: hydrogenation of the C=N bond; -1.654; -1.286; 21.7
NC(=O)CC(=O)N=C[SiH3] + O (water) = N (ammonia) + O=C(O)CC(=O)N=C[SiH3]: hydrolysis of the C(=O)-N bond; 0.103; 0.107; -1.8
NC(=O)CC(=O)N=C[SiH3] + ClCl (chlorine) = NC(=O)C(Cl)C(=O)N=C[SiH3] + Cl (hydrogen chloride): chlorination of a saturated carbon; -1.031; -1.009; 17.1
NCC(=O)N=Cc1cccs1 + O[N+](=O)[O-] (nitric acid) = NCC(=O)N=Cc1ccc([N+](=O)[O-])s1 + O (water): nitration of the aromatic ring with nitric acid; -1.089; -1.026; 17.3
NCC(=O)N=Cc1cccs1 + C (methane) = C=NC(=O)CN + Cc1cccs1 (2-methylthiophene): exchange of groups with methane; 0.562; 0.453; -7.7
NCC(=O)N=Cc1cccs1 + O[N+](=O)[O-] (nitric acid) = NCC(=O)N=Cc1sccc1[N+](=O)[O-] + O (water): nitration of the aromatic ring with nitric acid; -1.102; -1.040; 17.6
NCC(=O)N=Cc1cccs1 + ClCl (chlorine) = NC(Cl)C(=O)N=Cc1cccs1 + Cl (hydrogen chloride): chlorination of a saturated carbon; -1.410; -1.355; 22.9
NCC(=O)N=Cc1cccs1 + ClCl (chlorine) = NCC(=O)N=Cc1cc(Cl)cs1 + Cl (hydrogen chloride): chlorination of the aromatic ring; -1.181; -1.159; 19.6
NCC(=O)N=Cc1cccs1 + [H][H] (hydrogen) = NCC(=O)NCc1cccs1: hydrogenation of the C=N bond; -1.288; -0.888; 15.0
NCC(=O)N=Cc1cccs1 + ClCl (chlorine) = NCC(=O)N=Cc1sccc1Cl + Cl (hydrogen chloride): chlorination of the aromatic ring; -1.179; -1.156; 19.5
NCC(=O)N=Cc1cccs1 + C (methane) = CC(=O)N=Cc1cccs1 + CN (methylamine): exchange of groups with methane; 0.196; 0.113; -1.9
O=C(CB(O)O)N=CC1CCC1 + [H][H] (hydrogen) = CCCCC=NC(=O)CB(O)O: opening of the four-membered ring with hydrogen; -1.458; -1.154; 19.5
O=C(CB(O)O)N=CC1CCC1 + [H][H] (hydrogen) = CCC(C)C=NC(=O)CB(O)O: opening of the four-membered ring with hydrogen; -1.529; -1.214; 20.5
O=C(CB(O)O)N=CC1CCC1 + [H][H] (hydrogen) = O=C(CB(O)O)NCC1CCC1: hydrogenation of the C=N bond; -1.464; -1.073; 18.1
O=C(CB(O)O)N=CC1CCC1 + C (methane) = CB(O)O + CC(=O)N=CC1CCC1: exchange of groups with methane; 0.271; 0.105; -1.8
O=C(CB(O)O)N=CC1CCC1 + ClCl (chlorine) = O=C(CB(O)O)N=CC1CCC1Cl + Cl (hydrogen chloride): chlorination of a saturated carbon; -1.351; -1.316; 22.2
O=C(CB(O)O)N=CC1CCC1 + C (methane) = CCB(O)O + O=CN=CC1CCC1: exchange of groups with methane; 0.761; 0.618; -10.4
O=C(CB(O)O)N=CC1CCC1 + ClCl (chlorine) = O=C(CB(O)O)N=CC1(Cl)CCC1 + Cl (hydrogen chloride): chlorination of a saturated carbon; -1.337; -1.300; 22.0
O=C(CBr)N=CB(O)O + C (methane) = CCBr (bromoethane) + O=CN=CB(O)O: exchange of groups with methane; 0.299; 0.201; -3.4
O=C(CBr)N=CB(O)O + C (methane) = CBr (bromomethane) + CC(=O)N=CB(O)O: exchange of groups with methane; 0.003; -0.070; 1.2
O=C(CBr)N=CB(O)O + [H][H] (hydrogen) = O=C(CBr)NCB(O)O: hydrogenation of the C=N bond; -1.709; -1.302; 22.0
O=C(CBr)N=CB(O)O + N (ammonia) = NCC(=O)N=CB(O)O + Br (hydrogen bromide): exchange of bromine for amino; 0.060; 0.063; -1.1
O=C(CBr)N=CB(O)O + Cl (hydrogen chloride) = O=C(CCl)N=CB(O)O + Br (hydrogen bromide): exchange of bromine for chlorine; 0.118; 0.107; -1.8
O=C(CBr)N=CB(O)O + ClCl (chlorine) = O=C(N=CB(O)O)C(Cl)Br + Cl (hydrogen chloride): chlorination of a saturated carbon; -1.012; -0.980; 16.6
O=C(CBr)N=CC(F)(F)F + ClCl (chlorine) = O=C(N=CC(F)(F)F)C(Cl)Br + Cl (hydrogen chloride): chlorination of a saturated carbon; -0.974; -0.939; 15.9
O=C(CBr)N=CC(F)(F)F + C (methane) = C=NC(=O)CBr + CC(F)(F)F: exchange of groups with methane; -0.158; -0.232; 3.9
O=C(CBr)N=CC(F)(F)F + C (methane) = CCBr (bromoethane) + O=CN=CC(F)(F)F: exchange of groups with methane; 0.284; 0.180; -3.0
O=C(CBr)N=CC(F)(F)F + N (ammonia) = NCC(=O)N=CC(F)(F)F + Br (hydrogen bromide): exchange of bromine for amino; 0.054; 0.054; -0.9
O=C(CBr)N=CC(F)(F)F + Cl (hydrogen chloride) = O=C(CCl)N=CC(F)(F)F + Br (hydrogen bromide): exchange of bromine for chlorine; 0.123; 0.110; -1.9
O=C(CBr)N=CC(F)(F)F + [H][H] (hydrogen) = O=C(CBr)NCC(F)(F)F: hydrogenation of the C=N bond; -1.865; -1.475; 24.9
O=C(CC(F)(F)F)N=Cc1ccccc1 + ClCl (chlorine) = O=C(N=Cc1ccccc1)C(Cl)C(F)(F)F + Cl (hydrogen chloride): chlorination of a saturated carbon; -0.951; -0.921; 15.6
O=C(CC(F)(F)F)N=Cc1ccccc1 + O[N+](=O)[O-] (nitric acid) = O=C(CC(F)(F)F)N=Cc1ccccc1[N+](=O)[O-] + O (water): nitration of the aromatic ring with nitric acid; -1.066; -0.995; 16.8
O=C(CC(F)(F)F)N=Cc1ccccc1 + C (methane) = CCC(=O)N=Cc1ccccc1 + FC(F)F (fluoroform): exchange of groups with methane; 0.224; 0.120; -2.0
O=C(CC(F)(F)F)N=Cc1ccccc1 + ClCl (chlorine) = O=C(CC(F)(F)F)N=Cc1ccccc1Cl + Cl (hydrogen chloride): chlorination of the aromatic ring; -1.199; -1.168; 19.7
O=C(CC(F)(F)F)N=Cc1ccccc1 + [H][H] (hydrogen) = O=C(CC(F)(F)F)NCc1ccccc1: hydrogenation of the C=N bond; -1.320; -0.931; 15.7
O=C(CC(F)(F)F)N=Cc1ccccc1 + C (methane) = C=NC(=O)CC(F)(F)F + Cc1ccccc1 (toluene): exchange of groups with methane; 0.526; 0.371; -6.3
O=C(CC(F)(F)F)N=Cc1ccccc1 + ClCl (chlorine) = O=C(CC(F)(F)F)N=Cc1ccc(Cl)cc1 + Cl (hydrogen chloride): chlorination of the aromatic ring; -1.242; -1.220; 20.6
O=C(CC(F)(F)F)N=Cc1ccccc1 + O[N+](=O)[O-] (nitric acid) = O=C(CC(F)(F)F)N=Cc1cccc([N+](=O)[O-])c1 + O (water): nitration of the aromatic ring with nitric acid; -1.249; -1.178; 19.9
O=C(CC(F)F)N=CCO = O=CC=NC(=O)CC(F)F + [H][H] (hydrogen): loss of hydrogen from the alcohol; 0.973; 0.591; -10.0
O=C(CC(F)F)N=CCO + C (methane) = C=NC(=O)CC(F)F + CCO (ethanol): exchange of groups with methane; 0.417; 0.318; -5.4
O=C(CC(F)F)N=CCO + ClCl (chlorine) = O=C(N=CCO)C(Cl)C(F)F + Cl (hydrogen chloride): chlorination of a saturated carbon; -1.002; -0.971; 16.4
O=C(CC(F)F)N=CCO + ClCl (chlorine) = O=C(CC(F)F)N=CC(O)Cl + Cl (hydrogen chloride): chlorination of a saturated carbon; -1.345; -1.305; 22.1
O=C(CC(F)F)N=CCO + [H][H] (hydrogen) = O=C(CC(F)F)NCCO: hydrogenation of the C=N bond; -1.474; -1.071; 18.1
O=C(CC(F)F)N=CCO + C (methane) = CCC(=O)N=CCO + FCF: exchange of groups with methane; 0.294; 0.209; -3.5
O=C(CC1CCC1)N=Cc1cccs1 + C (methane) = CCC1CCC1 (ethylcyclobutane) + O=CN=Cc1cccs1: exchange of groups with methane; 0.467; 0.354; -6.0
O=C(CC1CCC1)N=Cc1cccs1 + ClCl (chlorine) = O=C(CC1CCC1)N=Cc1sccc1Cl + Cl (hydrogen chloride): chlorination of the aromatic ring; -1.162; -1.136; 19.2
O=C(CC1CCC1)N=Cc1cccs1 + ClCl (chlorine) = O=C(N=Cc1cccs1)C(Cl)C1CCC1 + Cl (hydrogen chloride): chlorination of a saturated carbon; -1.230; -1.202; 20.3
O=C(CC1CCC1)N=Cc1cccs1 + C (methane) = CC(=O)N=Cc1cccs1 + CC1CCC1 (methylcyclobutane): exchange of groups with methane; 0.134; 0.015; -0.2
O=C(CC1CCC1)N=Cc1cccs1 + O[N+](=O)[O-] (nitric acid) = O=C(CC1CCC1)N=Cc1sccc1[N+](=O)[O-] + O (water): nitration of the aromatic ring with nitric acid; -1.093; -1.023; 17.3
O=C(CC1CCC1)N=Cc1cccs1 + O[N+](=O)[O-] (nitric acid) = O=C(CC1CCC1)N=Cc1ccc([N+](=O)[O-])s1 + O (water): nitration of the aromatic ring with nitric acid; -1.057; -0.985; 16.7
O=C(CC1CCC1)N=Cc1cccs1 + [H][H] (hydrogen) = CCCCCC(=O)N=Cc1cccs1: opening of the four-membered ring with hydrogen; -1.445; -1.120; 18.9
O=C(CC1CCC1)N=Cc1cccs1 + ClCl (chlorine) = O=C(CC1CCC1)N=Cc1ccc(Cl)s1 + Cl (hydrogen chloride): chlorination of the aromatic ring; -1.101; -1.073; 18.1
O=C(CCCO)N=CCCl + C (methane) = C=NC(=O)CCCO + CCCl (chloroethane): exchange of groups with methane; 0.252; 0.163; -2.7
O=C(CCCO)N=CCCl + ClCl (chlorine) = O=C(CC(Cl)CO)N=CCCl + Cl (hydrogen chloride): chlorination of a saturated carbon; -1.260; -1.243; 21.0
O=C(CCCO)N=CCCl + O (water) = O=C(CCCO)N=CCO + Cl (hydrogen chloride): exchange of chlorine for hydroxyl; 0.108; 0.136; -2.3
O=C(CCCO)N=CCCl = C=CCC(=O)N=CCCl + O (water): loss of water; 0.484; -0.041; 0.7
O=C(CCCO)N=CCCl + [H][H] (hydrogen) = O=C(CCCO)NCCCl: hydrogenation of the C=N bond; -1.580; -1.173; 19.8
O=C(CCCO)N=CCCl = O=CCCC(=O)N=CCCl + [H][H] (hydrogen): loss of hydrogen from the alcohol; 0.733; 0.354; -6.0
O=C(CCCO)N=CCCl + C (methane) = CCCC(=O)N=CCCl + CO (methanol): exchange of groups with methane; 0.324; 0.207; -3.5
O=C(CCCO)N=CCCl + ClCl (chlorine) = O=C(CCCO)N=CC(Cl)Cl + Cl (hydrogen chloride): chlorination of a saturated carbon; -1.114; -1.079; 18.2